## Electron affinities of radicals (computed, isolated molecules, 298.15 K, ±3 kJ/mol)

radical,anion,electron affinity (kJ/mol)
[CH2]C(=O)OC(NC(=O)c1ccccc1)C(C)(C)C,[CH2-]C(=O)OC(NC(=O)c1ccccc1)C(C)(C)C,235
CC(=O)OC([N]C(=O)c1ccccc1)C(C)(C)C,CC(=O)OC([N-]C(=O)c1ccccc1)C(C)(C)C,327
[CH2]C(=O)OC(NC(=O)c1ccccc1)C(C)C,[CH2-]C(=O)OC(NC(=O)c1ccccc1)C(C)C,233
CC(=O)OC([N]C(=O)c1ccccc1)C(C)C,CC(=O)OC([N-]C(=O)c1ccccc1)C(C)C,322
[CH2]C(=O)OC(NC(=O)c1ccccc1)C(F)(F)F,[CH2-]C(=O)OC(NC(=O)c1ccccc1)C(F)(F)F,255
CC(=O)OC([N]C(=O)c1ccccc1)C(F)(F)F,CC(=O)OC([N-]C(=O)c1ccccc1)C(F)(F)F,365
[CH2]C(=O)OC(NC(=O)c1ccccc1)C1CC1,[CH2-]C(=O)OC(NC(=O)c1ccccc1)C1CC1,227
CC(=O)OC([N]C(=O)c1ccccc1)C1CC1,CC(=O)OC([N-]C(=O)c1ccccc1)C1CC1,320